## Computed conformers of C[C@@H]1CCCc2cc(CCCc3ccccc3)ncc21 (isolated molecules, atoms numbered as in the SMILES, hydrogens last, ±0.1 kcal/mol)

conformer  shape                                                                             energy above the lowest (kcal/mol)
1          C7-C8-C9-C10 -118°; C8-C9-C10-C11 78°; C9-C10-C11-C12 -60°; C10-C11-C12-C13 124°  0.00
2          C7-C8-C9-C10 126°; C8-C9-C10-C11 -58°; C9-C10-C11-C12 -57°; C10-C11-C12-C13 115°  0.28
3          C7-C8-C9-C10 117°; C8-C9-C10-C11 -62°; C9-C10-C11-C12 -60°; C10-C11-C12-C13 116°  0.30
4          C7-C8-C9-C10 81°; C8-C9-C10-C11 67°; C9-C10-C11-C12 69°; C10-C11-C12-C13 83°      1.05
5          C7-C8-C9-C10 95°; C8-C9-C10-C11 178°; C9-C10-C11-C12 61°; C10-C11-C12-C13 -105°   1.48